Computed conformers of C=CCCC(=O)SCC (isolated molecules, atoms numbered as in the SMILES, hydrogens last, ±0.4 kJ/mol):

conformer	shape	relative energy (kJ/mol)
1	C1-C2-C3-C4 -113°; C2-C3-C4-C5 65°; C3-C4-C5-O6 54°; C4-C5-S7-C8 177°; C5-S7-C8-C9 -80°	0.0
2	C1-C2-C3-C4 1°; C2-C3-C4-C5 70°; C3-C4-C5-O6 35°; C4-C5-S7-C8 -179°; C5-S7-C8-C9 -81°	0.7
3	C1-C2-C3-C4 113°; C2-C3-C4-C5 -67°; C3-C4-C5-O6 -51°; C4-C5-S7-C8 178°; C5-S7-C8-C9 -82°	0.7
4	C1-C2-C3-C4 115°; C2-C3-C4-C5 65°; C3-C4-C5-O6 29°; C4-C5-S7-C8 -175°; C5-S7-C8-C9 80°	0.8
5	C1-C2-C3-C4 0°; C2-C3-C4-C5 -72°; C3-C4-C5-O6 -33°; C4-C5-S7-C8 176°; C5-S7-C8-C9 -79°	1.1